# Computed isomers (gas phase, 298.15 K)

## C10H12N2O2 (±0.6 kcal/mol)

isomer: enthalpy above the lowest of these (kcal/mol)
CC[C@H]1N[C@H]1c1ccc([N+](=O)[O-])cc1: 88.8
CCCC(=N)c1ccc([N+](=O)[O-])cc1: 72.4
CC(=O)N[C@H]1C[N@@]1Oc1ccccc1: 61.9
CC(=O)N[C@H]1N[C@@H]1Oc1ccccc1: 29.3
COc1ccc([C@H]2CN2C(N)=O)cc1: 25.7
CC(=O)O[C@H]1CN1c1ccc(N)cc1: 25.6
COC(=O)[C@H]1N[C@@H]1c1ccc(N)cc1: 22.3
CC(=O)O[C@H]1N[C@H]1c1ccc(N)cc1: 21.3
CC(=O)N[C@H]1O[C@H]1c1ccc(N)cc1: 17.1
Nc1ccc([C@H]2N[C@H]2CC(=O)O)cc1: 13.2
CC(=O)NCC(=N)Oc1ccccc1: 6.3
CC(=O)OC(=N)Cc1ccc(N)cc1: 0.0

## C5H7F2N4OP (±0.2 kcal/mol)

C[P@](C/C=N/O)n1nc(F)nc1F: 0.2
C[P@](C/C=N\O)n1nc(F)nc1F: 0.0

## C6H7N3 (±0.4 kcal/mol)

c1cnc2c(c1)NCN2: 7.8
c1ncc2c(n1)NCC2: 0.0

## C10H14N2 (±0.2 kcal/mol)

NC[C@H]1C[C@H]1c1ccc(N)cc1: 0.2
NC[C@H]1C[C@@H]1c1ccc(N)cc1: 0.0